## Bond lengths and angles, computed (isolated molecules, atoms numbered as in the SMILES, hydrogens last)

### O=C1[C@H](Cc2ccccc2)CC[C@H]1F

{"bond": "O1=C2", "length_angstrom": 1.203}
{"bond": "C2-C3", "length_angstrom": 1.524}
{"bond": "C3-C4", "length_angstrom": 1.533}
{"bond": "C4-C5", "length_angstrom": 1.506}
{"bond": "C5:C6", "length_angstrom": 1.395}
{"bond": "C6:C7", "length_angstrom": 1.391}
{"bond": "C7:C8", "length_angstrom": 1.390}
{"bond": "C8:C9", "length_angstrom": 1.391}
{"bond": "C9:C10", "length_angstrom": 1.391}
{"bond": "C3-C11", "length_angstrom": 1.534}
{"bond": "C11-C12", "length_angstrom": 1.535}
{"bond": "C12-C13", "length_angstrom": 1.516}
{"bond": "C13-F14", "length_angstrom": 1.372}
{"bond": "C13-C2", "length_angstrom": 1.526}
{"bond": "C10:C5", "length_angstrom": 1.397}

{"angle": "O1-C2-C3", "value_degrees": 126.4}
{"angle": "O1-C2-C13", "value_degrees": 125.4}
{"angle": "C3-C2-C13", "value_degrees": 108.2}
{"angle": "C2-C3-C4", "value_degrees": 112.9}
{"angle": "C2-C3-C11", "value_degrees": 103.9}
{"angle": "C4-C3-C11", "value_degrees": 117.5}
{"angle": "C3-C4-C5", "value_degrees": 113.2}
{"angle": "C4-C5-C6", "value_degrees": 120.7}
{"angle": "C4-C5-C10", "value_degrees": 120.7}
{"angle": "C6-C5-C10", "value_degrees": 118.5}
{"angle": "C5-C6-C7", "value_degrees": 121.0}
{"angle": "C6-C7-C8", "value_degrees": 120.0}
{"angle": "C7-C8-C9", "value_degrees": 119.6}
{"angle": "C8-C9-C10", "value_degrees": 120.3}

### O=C1[C@H](Cc2ccccc2)CC[C@@H]1F

{"bond": "O1=C2", "length_angstrom": 1.203}
{"bond": "C2-C3", "length_angstrom": 1.525}
{"bond": "C3-C4", "length_angstrom": 1.540}
{"bond": "C4-C5", "length_angstrom": 1.505}
{"bond": "C5:C6", "length_angstrom": 1.397}
{"bond": "C6:C7", "length_angstrom": 1.390}
{"bond": "C7:C8", "length_angstrom": 1.391}
{"bond": "C8:C9", "length_angstrom": 1.390}
{"bond": "C9:C10", "length_angstrom": 1.391}
{"bond": "C3-C11", "length_angstrom": 1.540}
{"bond": "C11-C12", "length_angstrom": 1.537}
{"bond": "C12-C13", "length_angstrom": 1.516}
{"bond": "C13-F14", "length_angstrom": 1.371}
{"bond": "C13-C2", "length_angstrom": 1.527}
{"bond": "C10:C5", "length_angstrom": 1.395}

{"angle": "O1-C2-C3", "value_degrees": 126.3}
{"angle": "O1-C2-C13", "value_degrees": 125.2}
{"angle": "C3-C2-C13", "value_degrees": 108.5}
{"angle": "C2-C3-C4", "value_degrees": 110.5}
{"angle": "C2-C3-C11", "value_degrees": 104.0}
{"angle": "C4-C3-C11", "value_degrees": 115.3}
{"angle": "C3-C4-C5", "value_degrees": 113.5}
{"angle": "C4-C5-C6", "value_degrees": 120.8}
{"angle": "C4-C5-C10", "value_degrees": 120.6}
{"angle": "C6-C5-C10", "value_degrees": 118.6}
{"angle": "C5-C6-C7", "value_degrees": 120.6}
{"angle": "C6-C7-C8", "value_degrees": 120.3}
{"angle": "C7-C8-C9", "value_degrees": 119.6}
{"angle": "C8-C9-C10", "value_degrees": 120.0}

### O=C1[C@H](F)CC[C@H]1c1cccs1

{"bond": "O1=C2", "length_angstrom": 1.199}
{"bond": "C2-C3", "length_angstrom": 1.530}
{"bond": "C3-F4", "length_angstrom": 1.371}
{"bond": "C3-C5", "length_angstrom": 1.516}
{"bond": "C5-C6", "length_angstrom": 1.533}
{"bond": "C6-C7", "length_angstrom": 1.535}
{"bond": "C7-C8", "length_angstrom": 1.490}
{"bond": "C8:C9", "length_angstrom": 1.367}
{"bond": "C9:C10", "length_angstrom": 1.422}
{"bond": "C10:C11", "length_angstrom": 1.364}
{"bond": "C11:S12", "length_angstrom": 1.712}
{"bond": "C7-C2", "length_angstrom": 1.537}
{"bond": "S12:C8", "length_angstrom": 1.724}

{"angle": "O1-C2-C3", "value_degrees": 125.5}
{"angle": "O1-C2-C7", "value_degrees": 126.5}
{"angle": "C3-C2-C7", "value_degrees": 107.9}
{"angle": "C2-C3-F4", "value_degrees": 111.6}
{"angle": "C2-C3-C5", "value_degrees": 104.0}
{"angle": "F4-C3-C5", "value_degrees": 114.1}
{"angle": "C3-C5-C6", "value_degrees": 102.4}
{"angle": "C5-C6-C7", "value_degrees": 104.1}
{"angle": "C6-C7-C8", "value_degrees": 117.5}
{"angle": "C6-C7-C2", "value_degrees": 103.6}
{"angle": "C8-C7-C2", "value_degrees": 113.9}
{"angle": "C7-C8-C9", "value_degrees": 127.6}
{"angle": "C7-C8-S12", "value_degrees": 121.6}
{"angle": "C9-C8-S12", "value_degrees": 110.7}

### O=C1[C@@H](F)CC[C@H]1c1cccs1

{"bond": "O1=C2", "length_angstrom": 1.202}
{"bond": "C2-C3", "length_angstrom": 1.534}
{"bond": "C3-F4", "length_angstrom": 1.372}
{"bond": "C3-C5", "length_angstrom": 1.515}
{"bond": "C5-C6", "length_angstrom": 1.533}
{"bond": "C6-C7", "length_angstrom": 1.539}
{"bond": "C7-C8", "length_angstrom": 1.509}
{"bond": "C8:C9", "length_angstrom": 1.368}
{"bond": "C9:C10", "length_angstrom": 1.423}
{"bond": "C10:C11", "length_angstrom": 1.363}
{"bond": "C11:S12", "length_angstrom": 1.712}
{"bond": "C7-C2", "length_angstrom": 1.528}
{"bond": "S12:C8", "length_angstrom": 1.725}

{"angle": "O1-C2-C3", "value_degrees": 124.8}
{"angle": "O1-C2-C7", "value_degrees": 126.8}
{"angle": "C3-C2-C7", "value_degrees": 108.4}
{"angle": "C2-C3-F4", "value_degrees": 111.2}
{"angle": "C2-C3-C5", "value_degrees": 104.3}
{"angle": "F4-C3-C5", "value_degrees": 114.3}
{"angle": "C3-C5-C6", "value_degrees": 101.9}
{"angle": "C5-C6-C7", "value_degrees": 103.9}
{"angle": "C6-C7-C8", "value_degrees": 112.9}
{"angle": "C6-C7-C2", "value_degrees": 102.6}
{"angle": "C8-C7-C2", "value_degrees": 108.6}
{"angle": "C7-C8-C9", "value_degrees": 129.0}
{"angle": "C7-C8-S12", "value_degrees": 120.3}
{"angle": "C9-C8-S12", "value_degrees": 110.7}

### O=C1[C@@H](C2CC2)CC[C@H]1O

{"bond": "O1=C2", "length_angstrom": 1.208}
{"bond": "C2-C3", "length_angstrom": 1.524}
{"bond": "C3-C4", "length_angstrom": 1.509}
{"bond": "C4-C5", "length_angstrom": 1.497}
{"bond": "C5-C6", "length_angstrom": 1.506}
{"bond": "C3-C7", "length_angstrom": 1.541}
{"bond": "C7-C8", "length_angstrom": 1.537}
{"bond": "C8-C9", "length_angstrom": 1.520}
{"bond": "C9-O10", "length_angstrom": 1.398}
{"bond": "C9-C2", "length_angstrom": 1.519}
{"bond": "C6-C4", "length_angstrom": 1.503}

{"angle": "O1-C2-C3", "value_degrees": 127.5}
{"angle": "O1-C2-C9", "value_degrees": 123.0}
{"angle": "C3-C2-C9", "value_degrees": 109.3}
{"angle": "C2-C3-C4", "value_degrees": 110.1}
{"angle": "C2-C3-C7", "value_degrees": 103.1}
{"angle": "C4-C3-C7", "value_degrees": 112.9}
{"angle": "C3-C4-C5", "value_degrees": 119.6}
{"angle": "C3-C4-C6", "value_degrees": 118.9}
{"angle": "C5-C4-C6", "value_degrees": 60.3}
{"angle": "C4-C5-C6", "value_degrees": 60.0}
{"angle": "C5-C6-C4", "value_degrees": 59.7}
{"angle": "C3-C7-C8", "value_degrees": 104.8}
{"angle": "C7-C8-C9", "value_degrees": 102.1}
{"angle": "C8-C9-O10", "value_degrees": 115.8}

### O=C1[C@H](CCO)CC[C@@H]1O

{"bond": "O1=C2", "length_angstrom": 1.213}
{"bond": "C2-C3", "length_angstrom": 1.515}
{"bond": "C3-C4", "length_angstrom": 1.539}
{"bond": "C4-C5", "length_angstrom": 1.524}
{"bond": "C5-O6", "length_angstrom": 1.415}
{"bond": "C3-C7", "length_angstrom": 1.539}
{"bond": "C7-C8", "length_angstrom": 1.537}
{"bond": "C8-C9", "length_angstrom": 1.519}
{"bond": "C9-O10", "length_angstrom": 1.400}
{"bond": "C9-C2", "length_angstrom": 1.518}

{"angle": "O1-C2-C3", "value_degrees": 127.3}
{"angle": "O1-C2-C9", "value_degrees": 122.9}
{"angle": "C3-C2-C9", "value_degrees": 109.8}
{"angle": "C2-C3-C4", "value_degrees": 111.8}
{"angle": "C2-C3-C7", "value_degrees": 103.0}
{"angle": "C4-C3-C7", "value_degrees": 111.6}
{"angle": "C3-C4-C5", "value_degrees": 114.8}
{"angle": "C4-C5-O6", "value_degrees": 112.7}
{"angle": "C3-C7-C8", "value_degrees": 104.5}
{"angle": "C7-C8-C9", "value_degrees": 102.1}
{"angle": "C8-C9-O10", "value_degrees": 115.1}
{"angle": "C8-C9-C2", "value_degrees": 102.8}
{"angle": "O10-C9-C2", "value_degrees": 112.7}